# Electron affinities of radicals, computed (gas phase, 298.15 K, ±2 kJ/mol)

| radical | anion | electron affinity (kJ/mol) |
| --- | --- | --- |
| [CH2]C(=O)Nc1nc(CC)cc(OC)n1 | [CH2-]C(=O)Nc1nc(CC)cc(OC)n1 | 193 |
| CCc1cc(S)nc(C([NH])=O)n1 | CCc1cc(S)nc(C([NH-])=O)n1 | 287 |
| CCc1cc(OC)nc([N]C(C)=O)n1 | CCc1cc(OC)nc([N-]C(C)=O)n1 | 288 |
| CCc1cc([S])nc(C(N)=O)n1 | CCc1cc([S-])nc(C(N)=O)n1 | 327 |